**Enthalpies of isomers (computed, gas phase, 298.15 K)**

C16H23N5O2S (±1 kcal/mol):

isomer,ΔH relative to the lowest isomer listed (kcal/mol)
CC(C)[C@@]1([C@H](O)c2cncs2)CCCCN1C(=O)Nc1cc[nH]n1,0.0
CCO[C@@]1(C(=O)Nc2cc3ncsc3nn2)CCCCCN[C@@H]1C,17.0
CCO[C@@H]1C[C@H](Oc2cnccn2)[C@](NC)(N(C)c2nccs2)C1,25.1
COC(=O)c1ncc(/N=C/[C@@H]2C[C@@H]3CCS[C@@H]3N2C(C)(C)C)nn1,33.8
O=C(C[C@@]12CC[C@@H](C[C@H]3NCCS3)N[C@@H]1OCN2)c1ccnnc1,34.3
CC(C)[C@@H]1c2cc[nH]c2O[C@H]1C(=O)C[C@@H](S)C(C)(C)c1nn[nH]n1,35.6
C[C@@H]1CCC[C@@H](/N=N/c2snc(C#N)c2C(=O)NO)[C@@H]1C(C)(C)C,58.6
CN(c1cnc2nonc2n1)[C@H]1CC[C@H](C[C@@H]2CCOCS2)CC1,67.4

C8H14FN (±0.2 kcal/mol):

isomer,ΔH relative to the lowest isomer listed (kcal/mol)
F[C@@H]1NCC[C@H]2CCC[C@H]21,0.0
F[C@@H]1NCC[C@H]2CCC[C@@H]21,0.9
F[C@@H]1NCC[C@@H]2CCC[C@@H]21,2.8
F[C@@H]1NCC[C@@H]2CCC[C@H]21,4.3